# Bond strengths (calculated, gas phase, 298.15 K, from a machine-learned potential, ±2 kJ/mol)

## CC(=O)c1cc2ccc(C(C)C)cc2o1

bond,radicals formed,bond dissociation enthalpy (kJ/mol)
C-C,C[CH]c1ccc2cc(C(C)=O)oc2c1 + [CH3],314.0
C-H,C[C](C)c1ccc2cc(C(C)=O)oc2c1 + [H],358.2
C-C,[CH3] + CC(C)c1ccc2cc([C]=O)oc2c1,363.9
C-H,[CH2]C(=O)c1cc2ccc(C(C)C)cc2o1 + [H],401.4
C-C,CC(=O)c1cc2cc[c]cc2o1 + C[CH]C,423.7
C-H,[CH2]C(C)c1ccc2cc(C(C)=O)oc2c1 + [H],425.1
C-C,C[C]=O + CC(C)c1ccc2c[c]oc2c1,443.7
C-H,CC(=O)c1cc2c[c]c(C(C)C)cc2o1 + [H],471.2
C-H,CC(=O)c1cc2[c]cc(C(C)C)cc2o1 + [H],474.8
C-H,CC(=O)c1cc2ccc(C(C)C)[c]c2o1 + [H],479.8
C-H,CC(=O)c1[c]c2ccc(C(C)C)cc2o1 + [H],506.2

## CC(C)(C)N1CCC(C(N)=O)C1

bond,radicals formed,bond dissociation enthalpy (kJ/mol)
C-N,C[C](C)C + NC(=O)C1CC[N]C1,321.4
C-C,[CH3] + C[C](C)N1CCC(C(N)=O)C1,341.8
C-C,CC(C)(C)N1C[CH]CC1 + N[C]=O,365.2
C-H,CC(C)(C)N1[CH]CC(C(N)=O)C1 + [H],378.4
C-H,CC(C)(C)N1[CH]C(C(N)=O)CC1 + [H],380.2
C-H,CC(C)(C)N1CC[C](C(N)=O)C1 + [H],387.8
C-H,CC(C)(C)N1C[CH]C(C(N)=O)C1 + [H],407.0
C-N,CC(C)(C)N1CCC([C]=O)C1 + [NH2],420.9
C-H,[CH2]C(C)(C)N1CCC(C(N)=O)C1 + [H],427.5
N-H,CC(C)(C)N1CCC(C([NH])=O)C1 + [H],476.3

## C=CC(C#N)NC=CC

bond,radicals formed,bond dissociation enthalpy (kJ/mol)
C-N,C=C[CH]C#N + CC=C[NH],202.0
C-H,C=C[C](C#N)NC=CC + [H],300.9
C-C,[CH]=C + CC=CN[CH]C#N,344.1
N-H,C=CC(C#N)[N]C=CC + [H],348.3
C-H,[CH2]C=CNC(C#N)C=C + [H],355.8
C-C,C=C[CH]NC=CC + [C]#N,398.0
C-N,C=CC([NH])C#N + [CH]=CC,422.8
C-C,[CH]=CNC(C#N)C=C + [CH3],431.4
C-H,C=CC(C#N)N[C]=CC + [H],451.2
C-H,C=CC(C#N)NC=[C]C + [H],455.5
C-H,C=[C]C(C#N)NC=CC + [H],464.3
C-H,[CH]=CC(C#N)NC=CC + [H],469.8

## NCc1cccc(C(=O)NCC(=O)O)c1

bond,radicals formed,bond dissociation enthalpy (kJ/mol)
C-N,[NH2] + [CH2]c1cccc(C(=O)NCC(=O)O)c1,304.6
C-H,N[CH]c1cccc(C(=O)NCC(=O)O)c1 + [H],333.4
C-H,NCc1cccc(C(=O)N[CH]C(=O)O)c1 + [H],345.1
C-C,[CH2]NC(=O)c1cccc(CN)c1 + O=[C]O,355.0
C-N,[NH]C(=O)c1cccc(CN)c1 + [CH2]C(=O)O,376.4
C-C,[CH2]N + O=C(O)CNC(=O)c1c[c]ccc1,397.0
C-N,NCc1cccc([C]=O)c1 + [NH]CC(=O)O,401.1
N-H,[NH]Cc1cccc(C(=O)NCC(=O)O)c1 + [H],418.3
C-C,NCc1c[c]ccc1 + O=[C]NCC(=O)O,425.4
N-H,NCc1cccc(C(=O)[N]CC(=O)O)c1 + [H],449.8
C-O,NCc1cccc(C(=O)NC[C]=O)c1 + [OH],460.8
C-H,NCc1[c]c(C(=O)NCC(=O)O)ccc1 + [H],462.2
O-H,NCc1cccc(C(=O)NCC([O])=O)c1 + [H],462.7
C-H,NCc1cc[c]c(C(=O)NCC(=O)O)c1 + [H],465.2
C-H,NCc1[c]ccc(C(=O)NCC(=O)O)c1 + [H],469.2
C-H,NCc1c[c]cc(C(=O)NCC(=O)O)c1 + [H],469.5

## C=CNC(=O)NP(C)C

bond,radicals formed,bond dissociation enthalpy (kJ/mol)
C-P,C=CNC(=O)N[P]C + [CH3],305.8
C-N,C=C[NH] + CP(C)N[C]=O,341.0
N-P,C=CNC([NH])=O + C[P]C,361.3
C-N,C=CN[C]=O + CP(C)[NH],363.5
N-H,C=CNC(=O)[N]P(C)C + [H],379.0
N-H,C=C[N]C(=O)NP(C)C + [H],382.9
C-H,[CH2]P(C)NC(=O)NC=C + [H],411.3
C-N,[CH]=C + CP(C)NC([NH])=O,450.5
C-H,C=[C]NC(=O)NP(C)C + [H],454.0
C-H,[CH]=CNC(=O)NP(C)C + [H],479.4

## O=C(CC(=O)C1CC1)B(O)O

bond,radicals formed,bond dissociation enthalpy (kJ/mol)
C-C,O=[C]B(O)O + [CH2]C(=O)C1CC1,309.6
C-C,[CH2]C(=O)B(O)O + O=[C]C1CC1,319.6
C-H,O=C([CH]C(=O)C1CC1)B(O)O + [H],374.6
C-B,O=[C]CC(=O)C1CC1 + O[B]O,392.3
C-C,O=[C]CC(=O)B(O)O + [CH]1CC1,406.0
C-H,O=C(CC(=O)[C]1CC1)B(O)O + [H],438.4
C-H,O=C(CC(=O)C1[CH]C1)B(O)O + [H],459.6
O-H,[O]B(O)C(=O)CC(=O)C1CC1 + [H],465.8
B-O,O=C([B]O)CC(=O)C1CC1 + [OH],633.6

## CC(=O)OCC(=O)C=CCO

bond,radicals formed,bond dissociation enthalpy (kJ/mol)
C-H,CC(=O)OCC(=O)C=C[CH]O + [H],283.6
C-O,[CH2]C=CC(=O)COC(C)=O + [OH],322.5
C-O,CC([O])=O + [CH2]C(=O)C=CCO,341.1
C-C,[CH2]OC(C)=O + O=[C]C=CCO,341.5
C-H,CC(=O)O[CH]C(=O)C=CCO + [H],375.8
C-C,[CH3] + O=[C]OCC(=O)C=CCO,401.0
C-C,CC(=O)OC[C]=O + [CH]=CCO,407.6
C-C,[CH]=CC(=O)COC(C)=O + [CH2]O,409.8
C-H,[CH2]C(=O)OCC(=O)C=CCO + [H],413.5
C-O,C[C]=O + [O]CC(=O)C=CCO,416.1
O-H,CC(=O)OCC(=O)C=CC[O] + [H],441.8
C-H,CC(=O)OCC(=O)C=[C]CO + [H],450.8
C-H,CC(=O)OCC(=O)[C]=CCO + [H],456.9

## N#CC1CC(=O)N(S)C1

bond,radicals formed,bond dissociation enthalpy (kJ/mol)
N-S,N#CC1C[N]C(=O)C1 + [SH],297.6
S-H,N#CC1CC(=O)N([S])C1 + [H],316.6
C-H,N#C[C]1CC(=O)N(S)C1 + [H],377.0
C-H,N#CC1[CH]N(S)C(=O)C1 + [H],398.2
C-H,N#CC1[CH]C(=O)N(S)C1 + [H],406.9
C-C,[C]#N + O=C1C[CH]CN1S,486.3